A relaxed molecule: calculated positions (Å); atoms in the order of the SMILES, hydrogens last

C/N=C(/Cc1ccc(F)cc1)Oc1ccccc1

atom x y z
C1 1.062 -3.311 -2.220
N2 1.260 -1.875 -2.355
C3 1.029 -1.157 -1.342
C4 1.179 0.338 -1.395
C5 -0.122 1.060 -1.132
C6 -0.182 2.109 -0.218
C7 -1.379 2.769 0.038
C8 -2.513 2.356 -0.634
F9 -3.678 2.981 -0.388
C10 -2.492 1.320 -1.551
C11 -1.286 0.676 -1.796
O12 0.552 -1.732 -0.185
C13 0.542 -1.014 0.997
C14 -0.684 -0.743 1.586
C15 -0.720 -0.059 2.795
C16 0.462 0.351 3.404
C17 1.684 0.056 2.811
C18 1.731 -0.638 1.606
H19 1.566 -3.710 -1.339
H20 0.001 -3.544 -2.123
H21 1.446 -3.800 -3.109
H22 1.551 0.556 -2.394
H23 1.928 0.674 -0.678
H24 0.711 2.401 0.320
H25 -1.440 3.579 0.750
H26 -3.404 1.032 -2.054
H27 -1.249 -0.141 -2.506
H28 -1.590 -1.050 1.083
H29 -1.673 0.165 3.253
H30 0.431 0.890 4.341
H31 2.606 0.358 3.288
H32 2.674 -0.890 1.140